Proton affinities of O=C(OCS)C(O)Cl, calculated (gas phase, 298.15 K, machine-learned potential, ±0.5 kcal/mol)

ion formed: atom | proton affinity (kcal/mol)
OC(Cl)C(=[OH+])OCS: O | 190.8
O=C(OC[SH2+])C(O)Cl: S | 179.7
O=C([OH+]CS)C(O)Cl: O | 173.1